Calculated electron affinities of radicals (gas phase, 298.15 K, from a machine-learned potential, ±0.5 kcal/mol):

radical	anion	electron affinity (kcal/mol)
Oc1cccc([S])n1	Oc1cccc([S-])n1	61.6
[S]c1cccc(S)n1	[S-]c1cccc(S)n1	64.0
[O]c1cccc(S)n1	[O-]c1cccc(S)n1	66.4
[S]c1cccc(Cl)n1	[S-]c1cccc(Cl)n1	66.9